Conformers, calculated (gas phase, atoms numbered as in the SMILES, hydrogens last, from a machine-learned potential, ±0.4 kJ/mol)

**FC(F)(F)O[C@H]1CC[C@H]2COCC[C@H]21**

conformer	shape	ΔE (kJ/mol)
1	F1-C2-O5-C6 60°; C2-O5-C6-C7 159°; C8 on C9 axial; C6 on C14 equatorial	0.0
2	F1-C2-O5-C6 -176°; C2-O5-C6-C7 89°; C8 on C9 axial; C6 on C14 equatorial	1.4
3	F1-C2-O5-C6 65°; C2-O5-C6-C7 93°; C8 on C9 equatorial; C6 on C14 axial	7.6

**FC(F)(F)O[C@H]1CC[C@@H]2COCC[C@H]21**

conformer	shape	ΔE (kJ/mol)
1	F1-C2-O5-C6 -176°; C2-O5-C6-C7 99°; C8 on C9 equatorial; C6 on C14 equatorial	0.0
2	F1-C2-O5-C6 -57°; C2-O5-C6-C7 106°	20.4
3	F1-C2-O5-C6 -164°; C2-O5-C6-C7 -34°; C8 on C9 equatorial; C6 on C14 equatorial	23.6

**FC(F)(F)O[C@H]1CC[C@@H]2COCC[C@@H]21**

conformer	shape	ΔE (kJ/mol)
1	F1-C2-O5-C6 -55°; C2-O5-C6-C7 96°; C8 on C9 equatorial; C6 on C14 axial	0.0
2	F1-C2-O5-C6 65°; C2-O5-C6-C7 99°	8.5
3	F1-C2-O5-C6 56°; C2-O5-C6-C7 148°	13.5
4	F1-C2-O5-C6 -177°; C2-O5-C6-C7 100°	14.2
5	F1-C2-O5-C6 -79°; C2-O5-C6-C7 -81°; C8 on C9 equatorial; C6 on C14 axial	14.5

**Nc1ccc([C@H]2C=C2c2ccc(Cl)cc2)cc1**

conformer	shape	ΔE (kJ/mol)
1	H18-N1-C2-C3 -27°; C4-C5-C6-C7 146°; C7-C8-C9-C10 169°	0.0
2	H18-N1-C2-C3 27°; C4-C5-C6-C7 149°; C7-C8-C9-C10 -8°	0.1
3	H18-N1-C2-C3 -28°; C4-C5-C6-C7 -37°; C7-C8-C9-C10 170°	0.1

**O=C(C[C@H]1CO1)O/N=C/OC(F)(F)F**

conformer	shape	ΔE (kJ/mol)
1	O1-C2-C3-C4 0°; C2-C3-C4-C5 93°; O1-C2-O7-N8 180°; C2-O7-N8-C9 -179°; N8-C9-O10-C11 -1°	0.0
2	O1-C2-C3-C4 -1°; C2-C3-C4-C5 94°; O1-C2-O7-N8 -1°; C2-O7-N8-C9 180°; N8-C9-O10-C11 0°	0.5
3	O1-C2-C3-C4 -29°; C2-C3-C4-C5 -151°; O1-C2-O7-N8 -4°; C2-O7-N8-C9 173°; N8-C9-O10-C11 1°	1.0
4	O1-C2-C3-C4 -1°; C2-C3-C4-C5 93°; O1-C2-O7-N8 -1°; C2-O7-N8-C9 180°; N8-C9-O10-C11 -180°	1.4
5	O1-C2-C3-C4 -7°; C2-C3-C4-C5 -155°; O1-C2-O7-N8 -179°; C2-O7-N8-C9 -179°; N8-C9-O10-C11 -1°	1.4

**N#CCNC(=O)NS**

conformer	shape	ΔE (kJ/mol)
1	C2-C3-N4-C5 -95°; C3-N4-C5-O6 -10°; N4-C5-N7-S8 -8°; C5-N7-S8-H13 -84°	0.0
2	C2-C3-N4-C5 92°; C3-N4-C5-O6 12°; N4-C5-N7-S8 4°; C5-N7-S8-H13 -89°	0.0
3	C2-C3-N4-C5 160°; C3-N4-C5-O6 1°; N4-C5-N7-S8 0°; C5-N7-S8-H13 -89°	3.0
4	C2-C3-N4-C5 89°; C3-N4-C5-O6 11°; N4-C5-N7-S8 -178°; C5-N7-S8-H13 71°	15.3
5	C2-C3-N4-C5 -176°; C3-N4-C5-O6 9°; N4-C5-N7-S8 -180°; C5-N7-S8-H13 69°	16.1